# Bond strengths (calculated, isolated molecules, 298.15 K, ±0.02 eV)

## C[Si](C)(C)CC(=O)CCC(=O)O

bond	radicals formed	bond dissociation enthalpy (eV)
C-C	[CH2]C(=O)C[Si](C)(C)C + [CH2]C(=O)O	3.637
C-C	C[Si](C)(C)C[C]=O + [CH2]CC(=O)O	3.742
C-C	[CH2][Si](C)(C)C + O=[C]CCC(=O)O	3.809
C-Si	C[Si](C)C + [CH2]C(=O)CCC(=O)O	3.907
C-Si	[CH3] + C[Si](C)CC(=O)CCC(=O)O	4.009
C-H	C[Si](C)(C)CC(=O)[CH]CC(=O)O + [H]	4.112
C-C	[CH2]CC(=O)C[Si](C)(C)C + O=[C]O	4.145
C-H	C[Si](C)(C)CC(=O)C[CH]C(=O)O + [H]	4.183
C-H	C[Si](C)(C)[CH]C(=O)CCC(=O)O + [H]	4.184
C-H	[CH2][Si](C)(C)CC(=O)CCC(=O)O + [H]	4.398
O-H	C[Si](C)(C)CC(=O)CCC([O])=O + [H]	4.790
C-O	C[Si](C)(C)CC(=O)CC[C]=O + [OH]	4.793

## C[Si](C)(C)CC(=O)CCO

bond	radicals formed	bond dissociation enthalpy (eV)
C-C	[CH2]C(=O)C[Si](C)(C)C + [CH2]O	3.645
C-C	C[Si](C)(C)C[C]=O + [CH2]CO	3.739
C-C	[CH2][Si](C)(C)C + O=[C]CCO	3.745
C-Si	C[Si](C)C + [CH2]C(=O)CCO	3.843
C-Si	[CH3] + C[Si](C)CC(=O)CCO	4.011
C-H	C[Si](C)(C)CC(=O)[CH]CO + [H]	4.086
C-H	C[Si](C)(C)CC(=O)C[CH]O + [H]	4.125
C-H	C[Si](C)(C)[CH]C(=O)CCO + [H]	4.127
C-O	[CH2]CC(=O)C[Si](C)(C)C + [OH]	4.183
C-H	[CH2][Si](C)(C)CC(=O)CCO + [H]	4.395
O-H	C[Si](C)(C)CC(=O)CC[O] + [H]	4.653

## C[Si](C)(C)CC(=O)Cc1cccs1

bond	radicals formed	bond dissociation enthalpy (eV)
C-C	C[Si](C)(C)C[C]=O + [CH2]c1cccs1	2.967
C-H	C[Si](C)(C)CC(=O)[CH]c1cccs1 + [H]	3.472
C-C	[CH2][Si](C)(C)C + O=[C]Cc1cccs1	3.729
C-Si	C[Si](C)C + [CH2]C(=O)Cc1cccs1	3.840
C-Si	[CH3] + C[Si](C)CC(=O)Cc1cccs1	4.026
C-H	C[Si](C)(C)[CH]C(=O)Cc1cccs1 + [H]	4.111
C-H	[CH2][Si](C)(C)CC(=O)Cc1cccs1 + [H]	4.404
C-C	[CH2]C(=O)C[Si](C)(C)C + [c]1cccs1	4.442
C-H	C[Si](C)(C)CC(=O)Cc1c[c]cs1 + [H]	5.008
C-H	C[Si](C)(C)CC(=O)Cc1[c]ccs1 + [H]	5.017
C-H	C[Si](C)(C)CC(=O)Cc1cc[c]s1 + [H]	5.107